Reaction enthalpies from bond strengths (calculated, gas phase, 298.15 K, bond dissociation enthalpies in kcal/mol, machine-learned potential, ±0.5 kcal/mol)

CSc1ccncc1CO + ammonia (N) → NCO + CSc1ccncc1: ΔH 5.9 kcal/mol
  broken: C-C in CSc1ccncc1CO 99.5, N-H in ammonia (N) 107.2
  formed: C-N in NCO 88.1, C-H in CSc1ccncc1 112.7